**Computed bonds broken and formed (gas phase, 298.15 K, bond dissociation enthalpies in kJ/mol, from a machine-learned potential, ±2 kJ/mol)**

NCC(O)Cc1ccc(C(F)(F)F)cc1 + hydrogen ([H][H]) → CC(O)CN + trifluoromethylbenzene (FC(F)(F)c1ccccc1): ΔH -29.0 kJ/mol
  broken: C-C in NCC(O)Cc1ccc(C(F)(F)F)cc1 438.3, H-H in hydrogen ([H][H]) 435.4
  formed: C-H in CC(O)CN 429.6, C-H in trifluoromethylbenzene (FC(F)(F)c1ccccc1) 473.1

CNc1ccc(C(C)(COc2ccon2)CC(N)=O)o1 + chlorine (ClCl) → hydrogen chloride (Cl) + CNc1ccc(C(CCl)(COc2ccon2)CC(N)=O)o1: ΔH -109.5 kJ/mol
  broken: H-C in CNc1ccc(C(C)(COc2ccon2)CC(N)=O)o1 432.8, Cl-Cl in chlorine (ClCl) 242.0
  formed: H-Cl in hydrogen chloride (Cl) 431.1, C-Cl in CNc1ccc(C(CCl)(COc2ccon2)CC(N)=O)o1 353.2

N#Cc1nccc(C(N)=O)n1 + hydrogen sulfide (S) → N#Cc1nccc(S)n1 + formamide (NC=O): ΔH 42.2 kJ/mol
  broken: C-C in N#Cc1nccc(C(N)=O)n1 415.4, S-H in hydrogen sulfide (S) 380.5
  formed: C-S in N#Cc1nccc(S)n1 361.1, C-H in formamide (NC=O) 392.6

O=C1CC(CCl)C(=O)O1 + chloromethane (CCl) → methane (C) + O=C1OC(=O)C(CCl)C1Cl: ΔH 1.3 kJ/mol
  broken: H-C in O=C1CC(CCl)C(=O)O1 401.3, C-Cl in chloromethane (CCl) 349.7
  formed: H-C in methane (C) 438.0, C-Cl in O=C1OC(=O)C(CCl)C1Cl 311.7